Vibrations of CC(=O)OC(=O)/C=C/[C@H](O)C#N, C7H7NO4, calculated (gas phase, harmonic):

Frequencies (harmonic, cm-1): 26, 40, 63, 82, 120, 131, 152, 168, 223, 262, 294, 344, 372, 426, 467, 544, 583, 602, 628, 719, 785, 799, 842, 906, 984, 1014, 1032, 1075, 1088, 1095, 1165, 1202, 1261, 1297, 1335, 1363, 1408, 1422, 1473, 1487, 1709, 1797, 1864, 2293, 3075, 3080, 3160, 3178, 3184, 3204, 3814
Zero-point energy: 3.697 eV
Entropy at 298.15 K (vibrations below 60 cm^-1 counted as 60): 475.1 J/(mol K)
Rotational constants (GHz): 2.195, 0.379, 0.341